## Computed bond lengths and angles (gas phase, atoms numbered as in the SMILES, hydrogens last)

### C1CCC(C[C@H]2CC[C@@H]3COCC[C@@H]3O2)C1

bond,length (Å)
C1-C2,1.537
C2-C3,1.525
C3-C4,1.528
C4-C5,1.520
C5-C6,1.517
C6-C7,1.520
C7-C8,1.524
C8-C9,1.524
C9-C10,1.524
C10-O11,1.415
O11-C12,1.416
C12-C13,1.520
C13-C14,1.525
C14-O15,1.421
C4-C16,1.541
C16-C1,1.548
O15-C6,1.427
C14-C9,1.529
C1-H17,1.090
C1-H18,1.089
C2-H19,1.092
C2-H20,1.089
C3-H21,1.094
C3-H22,1.090
C4-H23,1.095
C5-H24,1.093
C5-H25,1.093
C6-H26,1.097
C7-H27,1.094
C7-H28,1.091
C8-H29,1.092
C8-H30,1.092
C9-H31,1.095
C10-H32,1.098
C10-H33,1.089
C12-H34,1.087
C12-H35,1.099
C13-H36,1.091
C13-H37,1.090
C14-H38,1.093
C16-H39,1.090
C16-H40,1.092

angle,value (degrees)
C2-C1-C16,105.5
C1-C2-C3,103.6
C2-C3-C4,102.9
C3-C4-C5,113.8
C3-C4-C16,103.3
C5-C4-C16,114.4
C4-C5-C6,114.4
C5-C6-C7,113.8
C5-C6-O15,105.5
C7-C6-O15,110.6
C6-C7-C8,110.6
C7-C8-C9,110.0
C8-C9-C10,112.8
C8-C9-C14,110.7

### C1CCC(C[C@H]2CC[C@H]3SCC[C@H]23)CC1

bond,length (Å)
C1-C2,1.526
C2-C3,1.527
C3-C4,1.533
C4-C5,1.531
C5-C6,1.521
C6-C7,1.557
C7-C8,1.559
C8-C9,1.519
C9-S10,1.808
S10-C11,1.847
C11-C12,1.539
C12-C13,1.513
C4-C14,1.532
C14-C15,1.526
C15-C1,1.526
C13-C6,1.522
C13-C9,1.515
C1-H16,1.095
C1-H17,1.091
C2-H18,1.093
C2-H19,1.091
C3-H20,1.094
C3-H21,1.092
C4-H22,1.094
C5-H23,1.096
C5-H24,1.093
C6-H25,1.095
C7-H26,1.090
C7-H27,1.091
C8-H28,1.090
C8-H29,1.088
C9-H30,1.094
C11-H31,1.088
C11-H32,1.087
C12-H33,1.090
C12-H34,1.092
C13-H35,1.099
C14-H36,1.094
C14-H37,1.091
C15-H38,1.091
C15-H39,1.094

angle,value (degrees)
C2-C1-C15,111.2
C1-C2-C3,111.0
C2-C3-C4,112.6
C3-C4-C5,111.1
C3-C4-C14,109.3
C5-C4-C14,113.4
C4-C5-C6,114.9
C5-C6-C7,114.2
C5-C6-C13,114.1
C7-C6-C13,101.9
C6-C7-C8,107.0
C7-C8-C9,102.3
C8-C9-S10,122.5
C8-C9-C13,102.6

### C1CCC(C[C@H]2CC[C@@H]3SCC[C@H]23)CC1

bond,length (Å)
C1-C2,1.524
C2-C3,1.526
C3-C4,1.528
C4-C5,1.527
C5-C6,1.522
C6-C7,1.537
C7-C8,1.526
C8-C9,1.527
C9-S10,1.820
S10-C11,1.820
C11-C12,1.518
C12-C13,1.527
C4-C14,1.528
C14-C15,1.525
C15-C1,1.524
C13-C6,1.548
C13-C9,1.547
C1-H16,1.094
C1-H17,1.091
C2-H18,1.091
C2-H19,1.095
C3-H20,1.096
C3-H21,1.091
C4-H22,1.098
C5-H23,1.096
C5-H24,1.096
C6-H25,1.094
C7-H26,1.090
C7-H27,1.094
C8-H28,1.089
C8-H29,1.092
C9-H30,1.090
C11-H31,1.088
C11-H32,1.090
C12-H33,1.092
C12-H34,1.092
C13-H35,1.093
C14-H36,1.096
C14-H37,1.092
C15-H38,1.091
C15-H39,1.094

angle,value (degrees)
C2-C1-C15,110.7
C1-C2-C3,111.3
C2-C3-C4,111.9
C3-C4-C5,112.5
C3-C4-C14,110.0
C5-C4-C14,110.3
C4-C5-C6,115.4
C5-C6-C7,113.2
C5-C6-C13,113.9
C7-C6-C13,104.9
C6-C7-C8,103.9
C7-C8-C9,101.7
C8-C9-S10,116.2
C8-C9-C13,104.5

### C1CCC(C[C@H]2CC[C@@H]3SCC[C@@H]23)CC1

bond,length (Å)
C1-C2,1.526
C2-C3,1.527
C3-C4,1.533
C4-C5,1.532
C5-C6,1.527
C6-C7,1.564
C7-C8,1.551
C8-C9,1.516
C9-S10,1.807
S10-C11,1.847
C11-C12,1.538
C12-C13,1.515
C4-C14,1.533
C14-C15,1.527
C15-C1,1.526
C13-C6,1.535
C13-C9,1.517
C1-H16,1.095
C1-H17,1.091
C2-H18,1.091
C2-H19,1.094
C3-H20,1.091
C3-H21,1.094
C4-H22,1.094
C5-H23,1.096
C5-H24,1.092
C6-H25,1.091
C7-H26,1.091
C7-H27,1.089
C8-H28,1.088
C8-H29,1.091
C9-H30,1.094
C11-H31,1.089
C11-H32,1.087
C12-H33,1.091
C12-H34,1.091
C13-H35,1.097
C14-H36,1.094
C14-H37,1.093
C15-H38,1.093
C15-H39,1.091

angle,value (degrees)
C2-C1-C15,111.2
C1-C2-C3,110.7
C2-C3-C4,112.5
C3-C4-C5,113.4
C3-C4-C14,109.2
C5-C4-C14,111.1
C4-C5-C6,114.7
C5-C6-C7,113.0
C5-C6-C13,113.5
C7-C6-C13,102.4
C6-C7-C8,107.2
C7-C8-C9,101.1
C8-C9-S10,122.7
C8-C9-C13,101.9

### C1CCC(C[C@H]2OCCC[C@H]3NCCC[C@H]32)CC1

bond,length (Å)
C1-C2,1.526
C2-C3,1.528
C3-C4,1.533
C4-C5,1.532
C5-C6,1.519
C6-O7,1.424
O7-C8,1.412
C8-C9,1.547
C9-C10,1.524
C10-C11,1.524
C11-N12,1.458
N12-C13,1.457
C13-C14,1.519
C14-C15,1.530
C15-C16,1.539
C4-C17,1.531
C17-C18,1.526
C18-C1,1.526
C16-C6,1.540
C16-C11,1.534
C1-H19,1.095
C1-H20,1.091
C2-H21,1.093
C2-H22,1.091
C3-H23,1.094
C3-H24,1.093
C4-H25,1.091
C5-H26,1.090
C5-H27,1.091
C6-H28,1.102
C8-H29,1.095
C8-H30,1.089
C9-H31,1.090
C9-H32,1.093
C10-H33,1.089
C10-H34,1.093
C11-H35,1.107
N12-H36,1.012
C13-H37,1.090
C13-H38,1.102
C14-H39,1.091
C14-H40,1.088
C15-H41,1.093
C15-H42,1.094
C16-H43,1.095
C17-H44,1.091
C17-H45,1.095
C18-H46,1.091
C18-H47,1.094

angle,value (degrees)
C2-C1-C18,111.1
C1-C2-C3,111.2
C2-C3-C4,112.8
C3-C4-C5,110.2
C3-C4-C17,109.4
C5-C4-C17,113.7
C4-C5-C6,114.4
C5-C6-O7,106.2
C5-C6-C16,116.2
O7-C6-C16,112.8
C6-O7-C8,115.3
O7-C8-C9,112.8
C8-C9-C10,112.1
C9-C10-C11,112.8

### C1CC[C@H](C[C@@H]2OCOc3snnc32)COC1

bond,length (Å)
C1-C2,1.528
C2-C3,1.530
C3-C4,1.534
C4-C5,1.530
C5-C6,1.517
C6-O7,1.440
O7-C8,1.379
C8-O9,1.442
O9-C10,1.339
C10:S11,1.696
S11:N12,1.701
N12:N13,1.287
N13:C14,1.359
C4-C15,1.525
C15-O16,1.417
O16-C17,1.417
C17-C1,1.518
C14-C6,1.501
C14:C10,1.373
C1-H18,1.093
C1-H19,1.093
C2-H20,1.091
C2-H21,1.094
C3-H22,1.095
C3-H23,1.092
C4-H24,1.093
C5-H25,1.092
C5-H26,1.093
C6-H27,1.095
C8-H28,1.083
C8-H29,1.095
C15-H30,1.094
C15-H31,1.092
C17-H32,1.097
C17-H33,1.089

angle,value (degrees)
C2-C1-C17,114.9
C1-C2-C3,112.9
C2-C3-C4,116.1
C3-C4-C5,111.1
C3-C4-C15,113.2
C5-C4-C15,109.1
C4-C5-C6,115.4
C5-C6-O7,106.2
C5-C6-C14,115.1
O7-C6-C14,106.3
C6-O7-C8,112.9
O7-C8-O9,112.0
C8-O9-C10,109.1
O9-C10-S11,125.8